## Conformers of CC(C)[C@H]1S[C@H](Oc2cnc[nH]2)Cc2ncnc(OC(F)(F)F)c21, computed (isolated molecules, atoms numbered as in the SMILES, hydrogens last, ±0.004 eV)

conformer,shape,relative energy (eV)
1,C1-C2-C4-S5 59°; S5-C6-O7-C8 71°; C6-O7-C8-C9 4°; N17-C18-O19-C20 1°; C18-O19-C20-F21 62°,0.000
2,C1-C2-C4-S5 -179°; S5-C6-O7-C8 -51°; C6-O7-C8-C9 78°; N17-C18-O19-C20 -1°; C18-O19-C20-F21 -179°,0.025
3,C1-C2-C4-S5 -69°; S5-C6-O7-C8 -66°; C6-O7-C8-C9 -102°; N17-C18-O19-C20 4°; C18-O19-C20-F21 178°,0.027
4,C1-C2-C4-S5 59°; S5-C6-O7-C8 157°; C6-O7-C8-C9 -2°; N17-C18-O19-C20 0°; C18-O19-C20-F21 -61°,0.064